# Molecules in contact (computed, gas phase, best geometry found, against the relaxed molecules far apart, from a machine-learned potential, ±0.4 kJ/mol)

pair,energy gained on contact (kJ/mol),closest contact
N=C=NCS with ethylene (C=C),5,H···C 2.73 Å
[SiH3][C@@H]1C=N1 with dimethyl sulfide (CSC),19,N···H 2.61 Å
C=C(C)N(C)C with chlorobenzene (Clc1ccccc1),20,H···H 2.71 Å
[C-]#[N+]CCF with hydrogen cyanide (C#N),21,H···N 2.69 Å
methylamine (CN) with benzonitrile (N#Cc1ccccc1),23,N···H 2.41 Å
CN(C)C(Cl)Cl with acetaldehyde (CC=O),23,H···O 2.53 Å